Enthalpies of isomers of C12H12F3NO2, computed (gas phase, 298.15 K, from a machine-learned potential, ±1.2 kJ/mol)

isomer: ΔH relative to the lowest isomer listed (kJ/mol)
O=[N+]([O-])c1ccc([C@H]2CC[C@H](C(F)(F)F)C2)cc1: 0
O=[N+]([O-])c1ccc([C@H]2CC[C@@H](C(F)(F)F)C2)cc1: 0